Reaction enthalpies from bond strengths (calculated, gas phase, 298.15 K, bond dissociation enthalpies in kcal/mol, ±0.5 kcal/mol)

C=CCN=CCS + N (ammonia) -> NS + C=CCN=CC: ΔH 13.5 kcal/mol
  broken: S-C in C=CCN=CCS 64.0, N-H in N (ammonia) 107.2
  formed: S-N in NS 66.6, C-H in C=CCN=CC 91.1

C#CCC=CNC(C)=O + O (water) -> C#CCC=C(O)NC(C)=O + [H][H] (hydrogen): ΔH 12.4 kcal/mol
  broken: C-H in C#CCC=CNC(C)=O 111.8, O-H in O (water) 118.6
  formed: C-O in C#CCC=C(O)NC(C)=O 113.9, H-H in [H][H] (hydrogen) 104.1